Enthalpies of isomers (computed, isolated molecules, 298.15 K)

C13H23N3O2 (±0.8 kcal/mol):

isomer,relative enthalpy (kcal/mol)
O=C(NC1CCCCC1)N1CNC[C@H]2OCC[C@H]21,0.0
O=C(N[C@H]1CCO[C@H]2CCCN[C@@H]12)[C@H]1CCNC1,0.6
CN(C)c1ccnc(N[C@H](CO)OC(C)(C)C)c1,12.0
CN/C(=C/C(C)=O)[C@H]1C[C@H]2COC[C@H]2CN1CN,25.3
c1nnc(OCCCCC[C@H]2CCCCOC2)[nH]1,32.6
CC[C@H]1CCNC[C@@H]1C(=O)[C@H]1CCCN1/C=N\O,45.7
C#CCCO[C@H]1C[C@H](NC)[C@@H]2N[C@@H](N)[C@H](C)[C@@H]2O1,59.6

C13H16O3 (±0.3 kcal/mol):

isomer,relative enthalpy (kcal/mol)
C#CC[C@H](O)[C@@H](O)Cc1ccc(OC)cc1,0.0
C#CC[C@H](O)[C@H](O)Cc1ccc(OC)cc1,0.1

C10H9NO2 (±0.6 kcal/mol):

isomer,relative enthalpy (kcal/mol)
COC(=O)c1ccccc1CC#N,0.0
Oc1nc(Cc2ccccc2)co1,5.5
OCc1coc(-c2ccccc2)n1,9.0
COc1nc(-c2ccccc2)co1,14.0
C#Cc1cc(C(=O)O)ncc1CC,22.9
COCc1cc(C#N)ccc1C=O,23.6
C#CNC(=O)c1ccc(C)cc1O,29.0
Oc1cc(Cc2ccccc2)on1,31.1
OCc1cc(-c2ccccc2)on1,33.7
COc1cc(-c2ccccc2)no1,41.1
c1ccc(COc2cnoc2)cc1,51.9
C#Cc1ccc(OCC)c(C=O)n1,59.1

C8H5ClN4O (±0.2 kcal/mol):

isomer,relative enthalpy (kcal/mol)
Clc1noc(/C=C/c2ccncn2)n1,0.0
Clc1noc(/C=C\c2ccncn2)n1,5.3

C20H31FN2O (±0.3 kcal/mol):

isomer,relative enthalpy (kcal/mol)
CC(C)c1c(F)cc([C@H](O)[C@@H]2CC[C@H]3CCCC[C@@H]3C2)cc1NN,0.0
CC(C)c1c(F)cc([C@H](O)[C@@H]2CC[C@H]3CCCC[C@H]3C2)cc1NN,2.9
CC(C)c1c(F)cc([C@H](O)[C@H]2CC[C@H]3CCCC[C@H]3C2)cc1NN,3.7
CC(C)c1c(F)cc([C@H](O)[C@H]2CC[C@@H]3CCCC[C@@H]3C2)cc1NN,4.4

C8H9NO (±0.5 kcal/mol):

isomer,relative enthalpy (kcal/mol)
C=Cc1ccc(C(C)=O)[nH]1,0.0
CC(=O)C[C@H]1C=C(C#N)C1,30.4

C5H8O3 (±0.4 kcal/mol):

isomer,relative enthalpy (kcal/mol)
C[C@H](O)/C=C/C(=O)O,0.0
CC(=O)[C@H](O)/C=C\O,13.6
C=CCOCC(=O)O,17.1
O=C[C@]1(O)CCOC1,17.8
C1C[C@H]2OCO[C@H]2O1,18.9
COC(=O)[C@H]1CCO1,27.9
CC(=O)[C@H]1O[C@@H]1CO,32.5
CO/C=C(\O)CC=O,32.7
CO[C@H]1O[C@H]1C(C)=O,38.5
COC[C@H]1O[C@@H]1C=O,50.4
O=C(CC1CC1)OO,68.9
C=CCC(=O)OOC,73.5

C16H19ClN2O2S2 (±0.3 kcal/mol):

isomer,relative enthalpy (kcal/mol)
CS(=O)(=O)[C@]1(/N=C/[C@H]2CCCS2)[C@H](Cl)[C@H]1/N=C\c1ccccc1,0.0
CS(=O)(=O)[C@]1(/N=C/[C@H]2CCCS2)[C@@H](/N=C\c2ccccc2)[C@H]1Cl,0.5
CS(=O)(=O)[C@]1(/N=C/[C@@H]2CCCS2)[C@@H](Cl)[C@@H]1/N=C\c1ccccc1,0.7
CS(=O)(=O)[C@]1(/N=C/[C@H]2CCCS2)[C@@H](Cl)[C@@H]1/N=C\c1ccccc1,1.4